**Calculated reaction enthalpies from bond strengths (isolated molecules, 298.15 K, bond dissociation enthalpies in kcal/mol, from a machine-learned potential, ±0.5 kcal/mol)**

CC(=O)OC=[N+]=[N-] + F → CF + [N-]=[N+]=COC=O; broken C-C in CC(=O)OC=[N+]=[N-] 96.3, F-H in F 136.3; formed C-F in CF 110.3, C-H in [N-]=[N+]=COC=O 100.6; ΔH 232.6 - 210.9 = 21.7 kcal/mol

CS(=O)(=O)CP(=O)(O)O + CCl → C + CS(=O)(=O)C(Cl)P(=O)(O)O; broken H-C in CS(=O)(=O)CP(=O)(O)O 103.3, C-Cl in CCl 83.6; formed H-C in C 104.7, C-Cl in CS(=O)(=O)C(Cl)P(=O)(O)O 79.8; ΔH 186.9 - 184.5 = 2.4 kcal/mol

O=NOCCC(F)(F)F + Cl → O=NOCCCl + FC(F)F; broken C-C in O=NOCCC(F)(F)F 100.4, Cl-H in Cl 103.0; formed C-Cl in O=NOCCCl 84.5, C-H in FC(F)F 106.6; ΔH 203.4 - 191.1 = 12.3 kcal/mol

OCCc1ccsc1 + N → Nc1ccsc1 + CCO; broken C-C in OCCc1ccsc1 106.5, N-H in N 107.2; formed C-N in Nc1ccsc1 104.1, C-H in CCO 101.9; ΔH 213.7 - 206.0 = 7.7 kcal/mol